# Computed conformers (isolated molecules, atoms numbered as in the SMILES, hydrogens last, ±0.4 kJ/mol)

## CS[C@@H](F)CCl

| conformer | shape | ΔE (kJ/mol) |
| --- | --- | --- |
| 1 | C1-S2-C3-F4 66°; S2-C3-C5-Cl6 175° | 0.0 |
| 2 | C1-S2-C3-F4 -63°; S2-C3-C5-Cl6 172° | 1.4 |
| 3 | C1-S2-C3-F4 69°; S2-C3-C5-Cl6 73° | 1.5 |
| 4 | C1-S2-C3-F4 -70°; S2-C3-C5-Cl6 63° | 2.4 |
| 5 | C1-S2-C3-F4 71°; S2-C3-C5-Cl6 -55° | 3.9 |

## CS[C@@H](F)COC(C)=O

| conformer | shape | ΔE (kJ/mol) |
| --- | --- | --- |
| 1 | C1-S2-C3-F4 -62°; S2-C3-C5-O6 66°; C3-C5-O6-C7 -105°; C5-O6-C7-C8 174° | 0.0 |
| 2 | C1-S2-C3-F4 69°; S2-C3-C5-O6 -179°; C3-C5-O6-C7 -79°; C5-O6-C7-C8 180° | 2.0 |
| 3 | C1-S2-C3-F4 68°; S2-C3-C5-O6 54°; C3-C5-O6-C7 73°; C5-O6-C7-C8 -179° | 3.6 |
| 4 | C1-S2-C3-F4 -61°; S2-C3-C5-O6 -180°; C3-C5-O6-C7 -79°; C5-O6-C7-C8 -179° | 3.9 |
| 5 | C1-S2-C3-F4 65°; S2-C3-C5-O6 172°; C3-C5-O6-C7 175°; C5-O6-C7-C8 -179° | 4.6 |

## CS[C@@H](F)CS(C)(=O)=O

| conformer | shape | ΔE (kJ/mol) |
| --- | --- | --- |
| 1 | C1-S2-C3-F4 68°; S2-C3-C5-S6 171°; C3-C5-S6-C7 75° | 0.0 |
| 2 | C1-S2-C3-F4 -68°; S2-C3-C5-S6 167°; C3-C5-S6-C7 76° | 3.2 |
| 3 | C1-S2-C3-F4 72°; S2-C3-C5-S6 84°; C3-C5-S6-C7 -83° | 4.9 |
| 4 | C1-S2-C3-F4 155°; S2-C3-C5-S6 169°; C3-C5-S6-C7 73° | 11.9 |
| 5 | C1-S2-C3-F4 65°; S2-C3-C5-S6 167°; C3-C5-S6-C7 -166° | 12.9 |

## CSC[C@@H](F)Br

| conformer | shape | ΔE (kJ/mol) |
| --- | --- | --- |
| 1 | C1-S2-C3-C4 -80°; S2-C3-C4-F5 67° | 0.0 |
| 2 | C1-S2-C3-C4 81°; S2-C3-C4-F5 68° | 5.0 |
| 3 | C1-S2-C3-C4 96°; S2-C3-C4-F5 166° | 5.4 |
| 4 | C1-S2-C3-C4 -75°; S2-C3-C4-F5 171° | 7.7 |
| 5 | C1-S2-C3-C4 163°; S2-C3-C4-F5 63° | 9.3 |